## Conformers, calculated (isolated molecules, atoms numbered as in the SMILES, hydrogens last, from a machine-learned potential, ±0.1 kcal/mol)

### COC(O)(Cc1ccc([N+](=O)[O-])cc1)OC

conformer: shape | relative energy (kcal/mol)
1: C1-O2-C3-O4 -173°; O2-C3-O4-H20 11°; O2-C3-C5-C6 51°; C3-C5-C6-C7 73°; C8-C9-N10-O11 -1° | 0.00
2: C1-O2-C3-O4 -54°; O2-C3-O4-H20 107°; O2-C3-C5-C6 -170°; C3-C5-C6-C7 113°; C8-C9-N10-O11 2° | 0.03
3: C1-O2-C3-O4 45°; O2-C3-O4-H20 -176°; O2-C3-C5-C6 176°; C3-C5-C6-C7 -95°; C8-C9-N10-O11 0° | 0.82
4: C1-O2-C3-O4 -54°; O2-C3-O4-H20 111°; O2-C3-C5-C6 -58°; C3-C5-C6-C7 -114°; C8-C9-N10-O11 0° | 1.40
5: C1-O2-C3-O4 61°; O2-C3-O4-H20 74°; O2-C3-C5-C6 -167°; C3-C5-C6-C7 -73°; C8-C9-N10-O11 180° | 1.67

### CC(C)CCOc1cc(C(N)=O)[nH]n1

1: C1-C2-C4-C5 59°; C2-C4-C5-O6 59°; C4-C5-O6-C7 -180°; C5-O6-C7-C8 179°; C8-C9-C10-N11 0° | 0.00
2: C1-C2-C4-C5 179°; C2-C4-C5-O6 -53°; C4-C5-O6-C7 -77°; C5-O6-C7-C8 177°; C8-C9-C10-N11 -1° | 0.46
3: C1-C2-C4-C5 -172°; C2-C4-C5-O6 174°; C4-C5-O6-C7 82°; C5-O6-C7-C8 -179°; C8-C9-C10-N11 1° | 0.92
4: C1-C2-C4-C5 63°; C2-C4-C5-O6 -79°; C4-C5-O6-C7 179°; C5-O6-C7-C8 -179°; C8-C9-C10-N11 1° | 1.05
5: C1-C2-C4-C5 -63°; C2-C4-C5-O6 -180°; C4-C5-O6-C7 179°; C5-O6-C7-C8 -180°; C8-C9-C10-N11 0° | 1.34

### CS(=O)(=O)C[C@H](N)C[N+](=O)[O-]

1: C1-S2-C5-C6 -178°; S2-C5-C6-N7 -76°; C5-C6-N7-H18 168°; C5-C6-C8-N9 -70°; C6-C8-N9-O10 -86°; hydrogen bond N7-H···O3 2.19 Å | 0.00
2: C1-S2-C5-C6 175°; S2-C5-C6-N7 -81°; C5-C6-N7-H18 177°; C5-C6-C8-N9 66°; C6-C8-N9-O10 -68°; hydrogen bond N7-H···O3 2.20 Å | 0.06
3: C1-S2-C5-C6 -77°; S2-C5-C6-N7 -78°; C5-C6-N7-H18 -55°; C5-C6-C8-N9 -60°; C6-C8-N9-O10 -35°; hydrogen bond N7-H···O3 2.28 Å | 0.11
4: C1-S2-C5-C6 -163°; S2-C5-C6-N7 77°; C5-C6-N7-H18 -69°; C5-C6-C8-N9 -172°; C6-C8-N9-O10 -123°; hydrogen bond N7-H···O4 2.27 Å | 0.15
5: C1-S2-C5-C6 -168°; S2-C5-C6-N7 76°; C5-C6-N7-H18 -65°; C5-C6-C8-N9 -61°; C6-C8-N9-O10 172°; hydrogen bond N7-H···O3 2.23 Å | 0.61

### CC(C)[C@H](Br)Cc1ccccc1

1: C1-C2-C4-Br5 -64°; C2-C4-C6-C7 -61°; C4-C6-C7-C8 -71° | 0.00
2: C1-C2-C4-Br5 -62°; C2-C4-C6-C7 -165°; C4-C6-C7-C8 75° | 0.62
3: C1-C2-C4-Br5 72°; C2-C4-C6-C7 -167°; C4-C6-C7-C8 -101° | 1.06
4: C1-C2-C4-Br5 75°; C2-C4-C6-C7 -66°; C4-C6-C7-C8 -64° | 1.82
5: C1-C2-C4-Br5 -175°; C2-C4-C6-C7 60°; C4-C6-C7-C8 -87° | 1.98

### CC(C)CNC(=O)OCCN

1: C1-C2-C4-N5 -175°; C2-C4-N5-C6 82°; C4-N5-C6-O7 7°; N5-C6-O8-C9 179°; C6-O8-C9-C10 -99° | 0.00
2: C1-C2-C4-N5 -175°; C2-C4-N5-C6 80°; C4-N5-C6-O7 5°; N5-C6-O8-C9 -179°; C6-O8-C9-C10 -177° | 0.14
3: C1-C2-C4-N5 -174°; C2-C4-N5-C6 86°; C4-N5-C6-O7 7°; N5-C6-O8-C9 -178°; C6-O8-C9-C10 -85° | 0.14
4: C1-C2-C4-N5 -61°; C2-C4-N5-C6 -79°; C4-N5-C6-O7 -5°; N5-C6-O8-C9 178°; C6-O8-C9-C10 -177° | 0.19
5: C1-C2-C4-N5 62°; C2-C4-N5-C6 -102°; C4-N5-C6-O7 -2°; N5-C6-O8-C9 -179°; C6-O8-C9-C10 100° | 0.22

### C/C(Br)=C\C=O

1: C2-C4-C5-O6 -179° | 0.00
2: C2-C4-C5-O6 2° | 0.68